Computed effects of one substituent (isolated molecules)

**Length of the C-O bond**

{"substituent": "allyl", "molecule": "C=CC[SiH2]OCB(O)O", "length_of_the_c_o_bond_angstrom": 1.437}
{"substituent": "H", "molecule": "OB(O)CO[SiH3]", "length_of_the_c_o_bond_angstrom": 1.438}
{"substituent": "vinyl", "molecule": "C=C[SiH2]OCB(O)O", "length_of_the_c_o_bond_angstrom": 1.438}
{"substituent": "silyl", "molecule": "OB(O)CO[SiH2][SiH3]", "length_of_the_c_o_bond_angstrom": 1.439}
{"substituent": "methylthio", "molecule": "CS[SiH2]OCB(O)O", "length_of_the_c_o_bond_angstrom": 1.440}

**Length of the C-S bond**

{"substituent": "hydroxymethyl", "molecule": "O=S(=O)(CCO)NCCl", "length_of_the_c_s_bond_angstrom": 1.773}
{"substituent": "acetyl", "molecule": "CC(=O)CS(=O)(=O)NCCl", "length_of_the_c_s_bond_angstrom": 1.781}
{"substituent": "mercapto", "molecule": "O=S(=O)(CS)NCCl", "length_of_the_c_s_bond_angstrom": 1.781}
{"substituent": "phenyl", "molecule": "O=S(=O)(Cc1ccccc1)NCCl", "length_of_the_c_s_bond_angstrom": 1.784}
{"substituent": "dimethylamino", "molecule": "CN(C)CS(=O)(=O)NCCl", "length_of_the_c_s_bond_angstrom": 1.821}

**Length of the C=O bond**

{"substituent": "acetoxy", "molecule": "CC(=O)ON(CC#N)C(=O)O", "length_of_the_c_o_bond_angstrom": 1.204}
{"substituent": "H", "molecule": "N#CCNC(=O)O", "length_of_the_c_o_bond_angstrom": 1.206}
{"substituent": "cyanomethyl", "molecule": "N#CCN(CC#N)C(=O)O", "length_of_the_c_o_bond_angstrom": 1.206}
{"substituent": "trimethylsilyl", "molecule": "C[Si](C)(C)N(CC#N)C(=O)O", "length_of_the_c_o_bond_angstrom": 1.209}
{"substituent": "tert-butyl", "molecule": "CC(C)(C)N(CC#N)C(=O)O", "length_of_the_c_o_bond_angstrom": 1.209}